## Bonds broken and formed (computed, isolated molecules, 298.15 K, bond dissociation enthalpies in kJ/mol, ±2 kJ/mol)

C=CNC(=O)O + chlorine, ClCl -> C=CNCl + O=C(O)Cl
Broken: N-C in C=CNC(=O)O 370, Cl-Cl in chlorine, ClCl 242
Formed: N-Cl in C=CNCl 188, C-Cl in O=C(O)Cl 352
ΔH = 612 - 540 = 72 kJ/mol

CC(=O)N(F)C(=O)O + ammonia, N -> NC(=O)O + CC(=O)NF
Broken: C-N in CC(=O)N(F)C(=O)O 352, N-H in ammonia, N 449
Formed: C-N in NC(=O)O 435, N-H in CC(=O)NF 390
ΔH = 801 - 825 = -24 kJ/mol